# Reaction thermochemistry (computed, isolated molecules, 298.15 K, ±0.04 eV)

reaction	type	reaction enthalpy (eV)	ΔG (eV)
CCCCc1cccc(S(C)(=O)=O)c1 + chlorine (ClCl) → CCC(Cl)Cc1cccc(S(C)(=O)=O)c1 + hydrogen chloride (Cl)	chlorination of a saturated carbon	-1.380	-1.338
CCCCc1cccc(S(C)(=O)=O)c1 + nitric acid (O[N+](=O)[O-]) → CCCCc1ccc([N+](=O)[O-])c(S(C)(=O)=O)c1 + water (O)	nitration of the aromatic ring with nitric acid	-1.009	-0.931
CCCCc1cccc(S(C)(=O)=O)c1 + methane (C) → butane (CCCC) + Cc1cccc(S(C)(=O)=O)c1	exchange of groups with methane	0.136	0.018
CCCCc1cccc(S(C)(=O)=O)c1 + chlorine (ClCl) → CCCCc1cccc(S(C)(=O)=O)c1Cl + hydrogen chloride (Cl)	chlorination of the aromatic ring	-1.118	-1.076
CCCCc1cccc(S(C)(=O)=O)c1 + nitric acid (O[N+](=O)[O-]) → CCCCc1cccc(S(C)(=O)=O)c1[N+](=O)[O-] + water (O)	nitration of the aromatic ring with nitric acid	-1.012	-0.929
CCCCc1cccc(S(C)(=O)=O)c1 + chlorine (ClCl) → CCCCc1cc(S(C)(=O)=O)ccc1Cl + hydrogen chloride (Cl)	chlorination of the aromatic ring	-1.279	-1.257
CCCCc1cccc(S(C)(=O)=O)c1 + chlorine (ClCl) → CCCC(Cl)c1cccc(S(C)(=O)=O)c1 + hydrogen chloride (Cl)	chlorination of a saturated carbon	-1.299	-1.269
CC(=O)NC(C(=O)NC1(Br)CCCCN1)C(F)F + chlorine (ClCl) → CC(=O)NC(C(=O)NC1(Br)CCC(Cl)CN1)C(F)F + hydrogen chloride (Cl)	chlorination of a saturated carbon	-1.328	-1.288
CC(=O)NC(C(=O)NC1(Br)CCCCN1)C(F)F + water (O) → CC(=O)NC(C(=O)O)C(F)F + NC1(Br)CCCCN1	hydrolysis of the C(=O)-N bond	0.330	0.204
CC(=O)NC(C(=O)NC1(Br)CCCCN1)C(F)F + hydrogen chloride (Cl) → CC(=O)NC(C(=O)NC1(Cl)CCCCN1)C(F)F + hydrogen bromide (Br)	exchange of bromine for chlorine	0.237	0.223
CC(=O)NC(C(=O)NC1(Br)CCCCN1)C(F)F + ammonia (N) → CC(=O)NC(C(=O)NC1(N)CCCCN1)C(F)F + hydrogen bromide (Br)	exchange of bromine for amino	0.243	0.271
CC(=O)NC(C(=O)NC1(Br)CCCCN1)C(F)F → CC(=O)NC(C(=O)NC1=CCCCN1)C(F)F + hydrogen bromide (Br)	loss of hydrogen bromide	0.785	0.275
CC(=O)NC(C(=O)NC1(Br)CCCCN1)C(F)F + methane (C) → CC(=O)NC1(Br)CCCCN1 + CC(=O)NCC(F)F	exchange of groups with methane	0.440	0.247
CC(=O)NC(C(=O)NC1(Br)CCCCN1)C(F)F + chlorine (ClCl) → CC(=O)NC(C(=O)NC1(Br)CCCC(Cl)N1)C(F)F + hydrogen chloride (Cl)	chlorination of a saturated carbon	-1.303	-1.245
CC(=O)NC(C(=O)NC1(Br)CCCCN1)C(F)F + methane (C) → ethane (CC) + O=CNC(C(=O)NC1(Br)CCCCN1)C(F)F	exchange of groups with methane	0.557	0.522
CCc1cc(N(C)C)on1 + nitric acid (O[N+](=O)[O-]) → CCc1noc(N(C)C)c1[N+](=O)[O-] + water (O)	nitration of the aromatic ring with nitric acid	-1.161	-1.076
CCc1cc(N(C)C)on1 + chlorine (ClCl) → CCc1cc(N(C)CCl)on1 + hydrogen chloride (Cl)	chlorination of a saturated carbon	-1.372	-1.334
CCc1cc(N(C)C)on1 + chlorine (ClCl) → CCc1noc(N(C)C)c1Cl + hydrogen chloride (Cl)	chlorination of the aromatic ring	-1.054	-1.025
CCc1cc(N(C)C)on1 + chlorine (ClCl) → CN(C)c1cc(CCCl)no1 + hydrogen chloride (Cl)	chlorination of a saturated carbon	-1.227	-1.193
CCc1cc(N(C)C)on1 + methane (C) → ethane (CC) + Cc1cc(N(C)C)on1	exchange of groups with methane	0.100	0.062
COC(=O)C(Cl)Cl + methane (C) → CC(Cl)Cl + methyl formate (COC=O)	exchange of groups with methane	0.004	-0.069
COC(=O)C(Cl)Cl + water (O) → methanol (CO) + O=C(O)C(Cl)Cl	hydrolysis of the C(=O)-O bond	0.252	0.204
COC(=O)C(Cl)Cl + methane (C) → methyl acetate (COC(C)=O) + dichloromethane (ClCCl)	exchange of groups with methane	-0.106	-0.201
COC(=O)C(Cl)Cl + chlorine (ClCl) → O=C(OCCl)C(Cl)Cl + hydrogen chloride (Cl)	chlorination of a saturated carbon	-1.175	-1.140
COC(=O)C(Cl)Cl + chlorine (ClCl) → COC(=O)C(Cl)(Cl)Cl + hydrogen chloride (Cl)	chlorination of a saturated carbon	-0.900	-0.860
COC(=O)C(Cl)Cl + water (O) → COC(=O)C(O)Cl + hydrogen chloride (Cl)	exchange of chlorine for hydroxyl	-0.234	-0.195